Calculated isomers (gas phase, 298.15 K):

C14H21N3S2 (±0.3 kcal/mol)

{"isomer": "CN(c1cccnc1)[C@@]12CCNCS[C@@H]1CCSC2", "relative_enthalpy_kcal_per_mol": 0.0}
{"isomer": "CN(c1cccnc1)[C@@]12CCNCS[C@H]1CCSC2", "relative_enthalpy_kcal_per_mol": 5.4}

C8H16FNS (±0.5 kcal/mol)

{"isomer": "CS[C@@H]1CCC[C@]1(F)N(C)C", "relative_enthalpy_kcal_per_mol": 8.1}
{"isomer": "C[C@@H]1CC[C@@](C)(N(C)CF)S1", "relative_enthalpy_kcal_per_mol": 6.3}
{"isomer": "CC[C@@H]1S[C@@H](F)NCC1(C)C", "relative_enthalpy_kcal_per_mol": 0.0}
{"isomer": "CN(C)[C@@H]1S[C@@]1(F)C(C)(C)C", "relative_enthalpy_kcal_per_mol": 21.5}

C7H8OS (±0.19 kcal/mol)

{"isomer": "C#C/C=C\\C(=C)[S@@](C)=O", "relative_enthalpy_kcal_per_mol": 1.0}
{"isomer": "C#C/C=C/C(=C)[S@@](C)=O", "relative_enthalpy_kcal_per_mol": 0.0}

C4H6BrNO (±0.17 kcal/mol)

{"isomer": "C=CC/C(Br)=N\\O", "relative_enthalpy_kcal_per_mol": 2.7}
{"isomer": "C=CC/C(Br)=N/O", "relative_enthalpy_kcal_per_mol": 0.0}

C4H3ClN2O2 (±0.19 kcal/mol)

{"isomer": "N#C/C=N\\OC(=O)CCl", "relative_enthalpy_kcal_per_mol": 0.0}
{"isomer": "N#C/C=N/OC(=O)CCl", "relative_enthalpy_kcal_per_mol": 0.5}

C10H11NO (±0.2 kcal/mol)

{"isomer": "C=C(C#CC)CO/C=C\\CC#N", "relative_enthalpy_kcal_per_mol": 0.0}
{"isomer": "C=C(C#CC)CO/C=C/CC#N", "relative_enthalpy_kcal_per_mol": 1.3}

C12H16N6 (±0.8 kcal/mol)

{"isomer": "CC/C(=N\\c1cccnc1)c1nnnn1C(C)C", "relative_enthalpy_kcal_per_mol": 14.5}
{"isomer": "c1cc(Nc2[nH]nnc2C[C@@H]2CCCN2)ccn1", "relative_enthalpy_kcal_per_mol": 4.7}
{"isomer": "C[C@@H](c1ncn[nH]1)[C@H]1CCCc2ncnnc2C1", "relative_enthalpy_kcal_per_mol": 0.0}
{"isomer": "CCc1ccc(/C(=N\\c2nccnn2)N(C)C)[nH]1", "relative_enthalpy_kcal_per_mol": 14.8}

C11H16ClNO (±0.2 kcal/mol)

{"isomer": "C#C[C@@]1(C(N)=O)CCCCCC[C@H]1Cl", "relative_enthalpy_kcal_per_mol": 0.0}
{"isomer": "C#C[C@@]1(C(N)=O)CCCCCC[C@@H]1Cl", "relative_enthalpy_kcal_per_mol": 4.1}